Molecules relaxed and distorted, calculated positions (Å). Atoms in the order of the SMILES, hydrogens last

c1ccc(-c2c[nH]c3ccccc23)cc1

2.42 eV higher:
{"atoms": ["C", "C", "C", "C", "C", "C", "N", "C", "C", "C", "C", "C", "C", "C", "C", "H", "H", "H", "H", "H", "H", "H", "H", "H", "H", "H"],
 "positions": [[-3.1, 1.64, -2.08], [-2.72, 2.44, -0.96], [-1.81, 1.95, -0.13], [-1.25, 0.73, -0.31], [-0.3, 0.23, 0.69], [-0.24, 0.32, 2.03], [0.82, -0.25, 2.59], [1.51, -0.84, 1.68], [2.77, -1.57, 1.78], [3.45, -2.0, 0.5], [2.67, -1.68, -0.66], [1.59, -1.06, -0.76], [0.96, -0.61, 0.44], [-1.61, -0.11, -1.38], [-2.52, 0.45, -2.36], [-3.81, 2.08, -2.8], [-3.14, 3.43, -0.81], [-1.47, 2.51, 0.77], [-0.95, 0.91, 2.68], [1.06, -0.27, 3.62], [3.22, -1.73, 2.75], [4.3, -2.58, 0.63], [3.26, -2.1, -1.54], [1.14, -0.87, -1.79], [-1.1, -1.12, -1.55], [-2.86, -0.23, -3.1]]}

Relaxed:
{"atoms": ["C", "C", "C", "C", "C", "C", "N", "C", "C", "C", "C", "C", "C", "C", "C", "H", "H", "H", "H", "H", "H", "H", "H", "H", "H", "H"],
 "positions": [[-3.1, 1.68, -2.1], [-2.73, 2.45, -1.0], [-1.78, 1.97, -0.1], [-1.2, 0.71, -0.28], [-0.22, 0.2, 0.69], [-0.26, 0.37, 2.05], [0.82, -0.25, 2.63], [1.59, -0.83, 1.65], [2.78, -1.54, 1.76], [3.36, -2.0, 0.59], [2.77, -1.74, -0.66], [1.59, -1.02, -0.76], [0.97, -0.57, 0.41], [-1.58, -0.05, -1.38], [-2.52, 0.43, -2.28], [-3.83, 2.05, -2.8], [-3.17, 3.42, -0.85], [-1.47, 2.58, 0.73], [-1.01, 0.86, 2.65], [1.0, -0.3, 3.62], [3.24, -1.73, 2.72], [4.29, -2.56, 0.63], [3.26, -2.09, -1.56], [1.16, -0.82, -1.73], [-1.16, -1.04, -1.52], [-2.81, -0.18, -3.13]]}

C=C(C)C[C@H](O)OC

Relaxed:
{"atoms": ["C", "C", "C", "C", "C", "O", "O", "C", "H", "H", "H", "H", "H", "H", "H", "H", "H", "H", "H", "H"],
 "positions": [[2.1, 0.02, 1.32], [1.35, -0.51, 0.35], [0.89, -1.94, 0.39], [0.93, 0.31, -0.83], [-0.44, 0.96, -0.63], [-0.47, 1.77, 0.51], [-1.4, -0.06, -0.58], [-2.72, 0.45, -0.55], [2.39, -0.56, 2.19], [2.45, 1.04, 1.27], [-0.19, -1.99, 0.35], [1.24, -2.44, 1.29], [1.27, -2.48, -0.48], [0.87, -0.3, -1.73], [1.64, 1.12, -1.01], [-0.67, 1.64, -1.46], [-0.04, 1.28, 1.22], [-3.39, -0.41, -0.58], [-2.91, 1.09, -1.41], [-2.9, 1.01, 0.36]]}

11.34 eV higher:
{"atoms": ["C", "C", "C", "C", "C", "O", "O", "C", "H", "H", "H", "H", "H", "H", "H", "H", "H", "H", "H", "H"],
 "positions": [[2.27, -0.12, 1.2], [1.28, -0.7, 0.38], [0.8, -1.94, 0.55], [0.82, 0.3, -0.93], [-0.35, 0.96, -0.7], [-0.6, 1.7, 0.68], [-1.54, 0.02, -0.56], [-2.78, 0.25, -0.57], [2.34, -0.59, 2.21], [2.57, 0.92, 1.26], [-0.07, -2.0, 0.32], [1.13, -2.29, 1.43], [1.36, -2.59, -0.59], [0.83, -0.42, -1.62], [1.64, 1.15, -0.99], [-0.59, 1.62, -1.41], [0.0, 1.37, 1.08], [-3.27, -0.34, -0.59], [-3.07, 1.02, -1.34], [-2.85, 1.09, 0.49]]}

C=CO[C@H](/C=C/[N+](=O)[O-])C(C)C

Relaxed:
{"atoms": ["C", "C", "O", "C", "C", "C", "N", "O", "O", "C", "C", "C", "H", "H", "H", "H", "H", "H", "H", "H", "H", "H", "H", "H", "H"],
 "positions": [[1.62, 2.45, 0.19], [0.98, 1.78, 1.15], [0.35, 0.58, 1.06], [0.49, -0.15, -0.15], [-0.46, 0.31, -1.2], [-1.39, 1.23, -1.01], [-2.3, 1.59, -2.09], [-3.15, 2.43, -1.81], [-2.17, 1.06, -3.18], [0.29, -1.64, 0.18], [-1.07, -1.91, 0.8], [1.41, -2.13, 1.08], [2.07, 3.4, 0.44], [1.7, 2.1, -0.83], [0.89, 2.18, 2.15], [1.52, -0.02, -0.52], [-0.39, -0.16, -2.18], [-1.58, 1.78, -0.1], [0.36, -2.16, -0.78], [-1.19, -2.97, 0.99], [-1.18, -1.37, 1.74], [-1.89, -1.59, 0.14], [2.39, -1.97, 0.63], [1.3, -3.2, 1.27], [1.39, -1.61, 2.04]]}

0.28 eV higher:
{"atoms": ["C", "C", "O", "C", "C", "C", "N", "O", "O", "C", "C", "C", "H", "H", "H", "H", "H", "H", "H", "H", "H", "H", "H", "H", "H"],
 "positions": [[1.62, 2.45, 0.19], [0.98, 1.78, 1.15], [0.35, 0.58, 1.06], [0.49, -0.15, -0.15], [-0.46, 0.31, -1.2], [-1.39, 1.23, -1.01], [-2.3, 1.59, -2.09], [-3.15, 2.43, -1.81], [-2.17, 1.06, -3.18], [0.29, -1.64, 0.18], [-1.07, -1.91, 0.8], [1.42, -2.03, 1.06], [2.07, 3.4, 0.44], [1.7, 2.1, -0.83], [0.89, 2.18, 2.15], [1.52, -0.02, -0.52], [-0.39, -0.16, -2.18], [-1.58, 1.78, -0.1], [0.36, -2.16, -0.78], [-1.19, -2.97, 0.99], [-1.18, -1.37, 1.74], [-1.89, -1.59, 0.14], [2.39, -1.97, 0.63], [1.3, -3.2, 1.27], [1.39, -1.61, 2.04]]}

C#CC[C@H]1C(=O)OC[C@H]1Oc1ccccc1

Relaxed:
{"atoms": ["C", "C", "C", "C", "C", "O", "O", "C", "C", "O", "C", "C", "C", "C", "C", "C", "H", "H", "H", "H", "H", "H", "H", "H", "H", "H", "H", "H"],
 "positions": [[2.68, -1.32, 2.44], [1.48, -1.45, 2.46], [0.03, -1.61, 2.43], [-0.44, -2.05, 1.05], [-1.94, -2.27, 0.97], [-2.67, -2.65, 1.83], [-2.37, -1.98, -0.28], [-1.26, -1.53, -1.09], [-0.19, -1.09, -0.1], [-0.47, 0.22, 0.39], [-0.09, 1.24, -0.45], [1.27, 1.5, -0.66], [1.63, 2.56, -1.48], [0.66, 3.36, -2.08], [-0.69, 3.09, -1.85], [-1.06, 2.03, -1.04], [3.74, -1.21, 2.45], [-0.45, -0.67, 2.69], [-0.28, -2.35, 3.16], [0.03, -3.01, 0.79], [-0.91, -2.35, -1.71], [-1.61, -0.71, -1.72], [0.81, -1.14, -0.5], [2.01, 0.89, -0.17], [2.68, 2.77, -1.64], [0.95, 4.18, -2.72], [-1.44, 3.71, -2.31], [-2.1, 1.81, -0.84]]}

3.22 eV higher:
{"atoms": ["C", "C", "C", "C", "C", "O", "O", "C", "C", "O", "C", "C", "C", "C", "C", "C", "H", "H", "H", "H", "H", "H", "H", "H", "H", "H", "H", "H"],
 "positions": [[2.73, -1.27, 2.48], [1.44, -1.43, 2.4], [0.01, -1.6, 2.45], [-0.48, -2.06, 1.02], [-1.89, -2.32, 0.98], [-2.62, -2.65, 1.87], [-2.29, -1.97, -0.31], [-1.35, -1.52, -1.12], [-0.19, -1.04, -0.05], [-0.5, 0.16, 0.32], [-0.17, 1.26, -0.39], [1.22, 1.44, -0.61], [1.64, 2.64, -1.53], [0.59, 3.42, -2.07], [-0.68, 3.18, -1.83], [-1.02, 2.0, -1.03], [3.76, -1.23, 2.4], [-0.46, -0.71, 2.7], [-0.27, -2.41, 3.09], [0.07, -2.95, 0.7], [-0.91, -2.39, -1.69], [-1.62, -0.69, -1.77], [0.84, -1.08, -0.49], [2.01, 0.92, -0.11], [2.6, 2.77, -1.67], [0.92, 4.12, -2.77], [-1.48, 3.69, -2.3], [-2.04, 1.85, -0.81]]}

CC(=O)C/C=C/[C@H](C=O)c1ccc(Cl)cc1

Relaxed:
{"atoms": ["C", "C", "O", "C", "C", "C", "C", "C", "O", "C", "C", "C", "C", "Cl", "C", "C", "H", "H", "H", "H", "H", "H", "H", "H", "H", "H", "H", "H", "H"],
 "positions": [[-1.65, -2.63, 3.17], [-0.31, -2.03, 3.51], [-0.01, -1.7, 4.64], [0.65, -1.81, 2.35], [0.32, -0.5, 1.7], [-0.2, -0.39, 0.48], [-0.58, 0.92, -0.15], [-2.05, 0.96, -0.53], [-2.8, 0.02, -0.43], [0.25, 1.24, -1.38], [1.24, 2.21, -1.34], [2.02, 2.49, -2.46], [1.8, 1.77, -3.63], [2.76, 2.1, -5.02], [0.81, 0.79, -3.69], [0.04, 0.53, -2.56], [-2.08, -2.12, 2.3], [-1.51, -3.67, 2.91], [-2.32, -2.55, 4.02], [1.66, -1.8, 2.75], [0.55, -2.62, 1.62], [0.48, 0.39, 2.3], [-0.38, -1.27, -0.12], [-0.43, 1.73, 0.58], [-2.39, 1.92, -0.95], [1.42, 2.76, -0.42], [2.79, 3.24, -2.43], [0.65, 0.25, -4.61], [-0.73, -0.23, -2.61]]}

1.99 eV higher:
{"atoms": ["C", "C", "O", "C", "C", "C", "C", "C", "O", "C", "C", "C", "C", "Cl", "C", "C", "H", "H", "H", "H", "H", "H", "H", "H", "H", "H", "H", "H", "H"],
 "positions": [[-1.6, -2.63, 3.16], [-0.36, -2.07, 3.49], [-0.02, -1.72, 4.63], [0.6, -1.74, 2.3], [0.32, -0.49, 1.78], [-0.18, -0.34, 0.43], [-0.59, 0.94, -0.2], [-2.05, 0.97, -0.48], [-2.84, -0.04, -0.44], [0.24, 1.29, -1.33], [1.25, 2.25, -1.36], [2.05, 2.43, -2.48], [1.8, 1.82, -3.59], [2.79, 2.1, -5.02], [0.84, 0.79, -3.71], [0.0, 0.59, -2.57], [-2.08, -2.11, 2.28], [-1.53, -3.68, 2.91], [-2.31, -2.55, 4.01], [1.62, -1.79, 2.71], [0.55, -2.59, 1.68], [0.56, 0.34, 2.27], [-0.38, -1.24, -0.14], [-0.4, 1.68, 0.56], [-2.43, 1.94, -0.96], [1.44, 2.8, -0.4], [2.83, 3.19, -2.46], [0.66, 0.21, -4.64], [-0.74, -0.19, -2.64]]}

C[C@H](F)C1CCC1

3.79 eV higher:
{"atoms": ["C", "C", "F", "C", "C", "C", "C", "H", "H", "H", "H", "H", "H", "H", "H", "H", "H", "H"],
 "positions": [[-0.82, 2.08, -0.79], [-1.16, 0.73, -0.66], [-1.97, 0.62, 0.48], [0.12, -0.35, -0.41], [1.06, 0.07, 0.84], [1.31, -1.48, 1.05], [-0.03, -1.7, 0.28], [-1.67, 2.54, -0.95], [-0.38, 2.45, -0.12], [-0.19, 2.1, -1.82], [-1.7, 0.06, -1.44], [0.68, -0.19, -1.33], [1.82, 0.67, 0.62], [0.37, 0.49, 1.73], [2.14, -1.77, 0.54], [1.17, -1.81, 2.02], [-0.84, -1.78, 0.77], [-0.06, -2.52, -0.41]]}

Relaxed:
{"atoms": ["C", "C", "F", "C", "C", "C", "C", "H", "H", "H", "H", "H", "H", "H", "H", "H", "H", "H"],
 "positions": [[-0.8, 2.02, -0.93], [-1.12, 0.58, -0.61], [-1.9, 0.57, 0.56], [0.11, -0.26, -0.38], [1.01, 0.06, 0.83], [1.23, -1.46, 1.01], [-0.05, -1.7, 0.17], [-1.71, 2.6, -1.04], [-0.19, 2.45, -0.14], [-0.24, 2.07, -1.87], [-1.74, 0.14, -1.39], [0.7, -0.27, -1.3], [1.89, 0.68, 0.67], [0.42, 0.46, 1.65], [2.12, -1.8, 0.47], [1.25, -1.86, 2.02], [-0.93, -1.76, 0.81], [-0.06, -2.52, -0.54]]}